Deprotonation enthalpies (computed, isolated molecules, 298.15 K, from a machine-learned potential, ±0.5 kcal/mol):

O=C(O)C(=O)C=CCO

| ion formed | atom | deprotonation enthalpy (kcal/mol) |
| --- | --- | --- |
| O=C([O-])C(=O)C=CCO | O | 330.9 |

CNC1C(Cl)SSC1C=O

| ion formed | atom | deprotonation enthalpy (kcal/mol) |
| --- | --- | --- |
| CNC1[C-](C=O)SSC1Cl | C | 336.7 |
| C[N-]C1C(Cl)SSC1C=O | N | 362.0 |

OCCC1CCSCN1

| ion formed | atom | deprotonation enthalpy (kcal/mol) |
| --- | --- | --- |
| OCCC1CCSC[N-]1 | N | 365.0 |